## Effects of one substituent, calculated (gas phase, 298.15 K, ±0.6 kcal/mol)

### Bond dissociation enthalpy

substituent: molecule | product | bond dissociation enthalpy (kcal/mol)
H: CBN(C)C | [CH2]BN(C)C + [H] | 96.1
dihydroxyboryl: CN(C)BCB(O)O | CN(C)B[CH]B(O)O + [H] | 93.5
acetoxy: CC(=O)OCBN(C)C | CC(=O)O[CH]BN(C)C + [H] | 88.5
4-methylphenyl: Cc1ccc(CBN(C)C)cc1 | Cc1ccc([CH]BN(C)C)cc1 + [H] | 82.6
trifluoromethoxy: CN(C)BCOC(F)(F)F | CN(C)B[CH]OC(F)(F)F + [H] | 89.5
benzyl: CN(C)BCCc1ccccc1 | CN(C)B[CH]Cc1ccccc1 + [H] | 93.2
nitro: CN(C)BC[N+](=O)[O-] | CN(C)B[CH][N+](=O)[O-] + [H] | 94.5

isopropyl: CC(C)c1ccc2cc(CN)oc2c1 | CC(C)c1[c]cc2cc(CN)oc2c1 + [H] | 112.5
methoxy: COc1ccc2cc(CN)oc2c1 | COc1[c]cc2cc(CN)oc2c1 + [H] | 113.5
vinyl: C=Cc1ccc2cc(CN)oc2c1 | C=Cc1[c]cc2cc(CN)oc2c1 + [H] | 112.6
aminomethyl: NCc1ccc2cc(CN)oc2c1 | NCc1[c]cc2cc(CN)oc2c1 + [H] | 113.0
H: NCc1cc2ccccc2o1 | NCc1cc2c[c]ccc2o1 + [H] | 113.2
acetoxy: CC(=O)Oc1ccc2cc(CN)oc2c1 | CC(=O)Oc1[c]cc2cc(CN)oc2c1 + [H] | 114.4
hydroxymethyl: NCc1cc2ccc(CO)cc2o1 | NCc1cc2c[c]c(CO)cc2o1 + [H] | 113.7
bromo: NCc1cc2ccc(Br)cc2o1 | NCc1cc2c[c]c(Br)cc2o1 + [H] | 114.4
cyano: N#Cc1ccc2cc(CN)oc2c1 | N#Cc1[c]cc2cc(CN)oc2c1 + [H] | 115.0
carboxy: NCc1cc2ccc(C(=O)O)cc2o1 | NCc1cc2c[c]c(C(=O)O)cc2o1 + [H] | 114.3
tert-butyl: CC(C)(C)c1ccc2cc(CN)oc2c1 | CC(C)(C)c1[c]cc2cc(CN)oc2c1 + [H] | 111.8
formyl: NCc1cc2ccc(C=O)cc2o1 | NCc1cc2c[c]c(C=O)cc2o1 + [H] | 113.9

### Condensation of the acid with methylamine with CN

substituent: molecule | product | reaction enthalpy (kcal/mol)
H: NC(C(=O)O)c1ccco1 | CNC(=O)C(N)c1ccco1 + O | -9.1
chloromethyl: O=C(O)C(NCCl)c1ccco1 | CNC(=O)C(NCCl)c1ccco1 + O | -7.9
cyano: N#CNC(C(=O)O)c1ccco1 | CNC(=O)C(NC#N)c1ccco1 + O | -11.0
cyclopropyl: O=C(O)C(NC1CC1)c1ccco1 | CNC(=O)C(NC1CC1)c1ccco1 + O | -9.0
methoxymethyl: COCNC(C(=O)O)c1ccco1 | CNC(=O)C(NCOC)c1ccco1 + O | -8.9
4-pyridyl: O=C(O)C(Nc1ccncc1)c1ccco1 | CNC(=O)C(Nc1ccncc1)c1ccco1 + O | -11.1